Acidities of OCc1ccc(Cl)nc1, computed (gas phase, 298.15 K, ±2 kJ/mol)

{"ion_formed": "[O-]Cc1ccc(Cl)nc1", "atom": "O", "deprotonation_enthalpy_kj_per_mol": 1505.9}